Reaction energies (calculated, gas phase, 298.15 K, ±0.8 kcal/mol)

| reaction | type | heat of reaction (kcal/mol) | Gibbs energy of reaction (kcal/mol) | log10 K |
| --- | --- | --- | --- | --- |
| CC(=O)Oc1ccc(C#N)s1 + O → CC(=O)Oc1ccc(C(N)=O)s1 | addition of water to the C≡N bond | -19.6 | -8.4 | 6.1 |
| CC(=O)Oc1ccc(C#N)s1 + C → CC + N#Cc1ccc(OC=O)s1 | exchange of groups with methane | 10.8 | 10.6 | -7.8 |
| CC(=O)Oc1ccc(C#N)s1 + ClCl → CC(=O)Oc1sc(C#N)cc1Cl + Cl | chlorination of the aromatic ring | -26.1 | -25.7 | 18.9 |
| CC(=O)Oc1ccc(C#N)s1 + ClCl → N#Cc1ccc(OC(=O)CCl)s1 + Cl | chlorination of a saturated carbon | -21.8 | -20.9 | 15.3 |
| CC(=O)Oc1ccc(C#N)s1 + ClCl → CC(=O)Oc1cc(Cl)c(C#N)s1 + Cl | chlorination of the aromatic ring | -26.4 | -25.9 | 19.0 |
| CC(=O)Oc1ccc(C#N)s1 + O → CC(=O)O + N#Cc1ccc(O)s1 | hydrolysis of the C(=O)-O bond | -2.2 | -3.6 | 2.6 |
| CC(=O)Oc1ccc(C#N)s1 + O[N+](=O)[O-] → CC(=O)Oc1cc([N+](=O)[O-])c(C#N)s1 + O | nitration of the aromatic ring with nitric acid | -23.0 | -21.6 | 15.8 |
| CC(=O)Oc1ccc(C#N)s1 + O[N+](=O)[O-] → CC(=O)Oc1sc(C#N)cc1[N+](=O)[O-] + O | nitration of the aromatic ring with nitric acid | -25.2 | -23.4 | 17.2 |
| CC(=O)Oc1ccc(C(C)(C)C)s1 + ClCl → CC(C)(C)c1ccc(OC(=O)CCl)s1 + Cl | chlorination of a saturated carbon | -22.3 | -21.2 | 15.5 |
| CC(=O)Oc1ccc(C(C)(C)C)s1 + ClCl → CC(=O)Oc1cc(Cl)c(C(C)(C)C)s1 + Cl | chlorination of the aromatic ring | -26.7 | -25.8 | 18.9 |
| CC(=O)Oc1ccc(C(C)(C)C)s1 + O[N+](=O)[O-] → CC(=O)Oc1sc(C(C)(C)C)cc1[N+](=O)[O-] + O | nitration of the aromatic ring with nitric acid | -29.0 | -26.8 | 19.7 |
| CC(=O)Oc1ccc(C(C)(C)C)s1 + ClCl → CC(=O)Oc1ccc(C(C)(C)CCl)s1 + Cl | chlorination of a saturated carbon | -28.4 | -27.6 | 20.3 |
| CC(=O)Oc1ccc(C(C)(C)C)s1 + C → CC + CC(=O)Oc1ccc(C(C)C)s1 | exchange of groups with methane | 4.9 | 3.3 | -2.4 |
| CC(=O)Oc1ccc(C(C)(C)C)s1 + ClCl → CC(=O)Oc1sc(C(C)(C)C)cc1Cl + Cl | chlorination of the aromatic ring | -28.1 | -27.4 | 20.1 |
| CC(=O)Oc1ccc(C(C)(C)C)s1 + O → CC(=O)O + CC(C)(C)c1ccc(O)s1 | hydrolysis of the C(=O)-O bond | -1.1 | -2.5 | 1.8 |
| CC(=O)Oc1ccc(C(C)(C)C)s1 + C → CC(=O)Oc1ccc(C)s1 + CC(C)C | exchange of groups with methane | 4.9 | 2.6 | -1.9 |
| CC(=O)Oc1ccc(C(F)(F)F)s1 + O[N+](=O)[O-] → CC(=O)Oc1sc(C(F)(F)F)cc1[N+](=O)[O-] + O | nitration of the aromatic ring with nitric acid | -26.1 | -24.2 | 17.8 |
| CC(=O)Oc1ccc(C(F)(F)F)s1 + O → CC(=O)O + Oc1ccc(C(F)(F)F)s1 | hydrolysis of the C(=O)-O bond | -2.0 | -3.7 | 2.7 |
| CC(=O)Oc1ccc(C(F)(F)F)s1 + ClCl → CC(=O)Oc1sc(C(F)(F)F)cc1Cl + Cl | chlorination of the aromatic ring | -26.5 | -26.1 | 19.1 |
| CC(=O)Oc1ccc(C(F)(F)F)s1 + C → CC(=O)Oc1ccc(C)s1 + FC(F)F | exchange of groups with methane | 3.3 | 1.1 | -0.8 |
| CC(=O)Oc1ccc(C(F)(F)F)s1 + ClCl → CC(=O)Oc1cc(Cl)c(C(F)(F)F)s1 + Cl | chlorination of the aromatic ring | -25.5 | -24.9 | 18.3 |
| CC(=O)Oc1ccc(C(F)(F)F)s1 + ClCl → O=C(CCl)Oc1ccc(C(F)(F)F)s1 + Cl | chlorination of a saturated carbon | -22.0 | -21.1 | 15.5 |
| CC(=O)Oc1ccc(C(F)(F)F)s1 + O[N+](=O)[O-] → CC(=O)Oc1cc([N+](=O)[O-])c(C(F)(F)F)s1 + O | nitration of the aromatic ring with nitric acid | -22.3 | -20.4 | 14.9 |
| CC(=O)Oc1ccc(C(N)=O)s1 + ClCl → NC(=O)c1ccc(OC(=O)CCl)s1 + Cl | chlorination of a saturated carbon | -22.2 | -21.4 | 15.7 |
| CC(=O)Oc1ccc(C(N)=O)s1 + ClCl → CC(=O)Oc1cc(Cl)c(C(N)=O)s1 + Cl | chlorination of the aromatic ring | -28.3 | -27.8 | 20.4 |
| CC(=O)Oc1ccc(C(N)=O)s1 + O → CC(=O)O + NC(=O)c1ccc(O)s1 | hydrolysis of the C(=O)-O bond | -1.9 | -3.7 | 2.7 |
| CC(=O)Oc1ccc(C(N)=O)s1 + C → CC(=O)Oc1ccc(C)s1 + NC=O | exchange of groups with methane | 8.8 | 6.1 | -4.4 |
| CC(=O)Oc1ccc(C(N)=O)s1 + ClCl → CC(=O)Oc1sc(C(N)=O)cc1Cl + Cl | chlorination of the aromatic ring | -27.1 | -26.6 | 19.5 |
| CC(=O)Oc1ccc(C(N)=O)s1 + O → CC(=O)Oc1ccc(C(=O)O)s1 + N | hydrolysis of the C(=O)-N bond | 0.4 | 0.7 | -0.5 |
| CC(=O)Oc1ccc(C(N)=O)s1 + O[N+](=O)[O-] → CC(=O)Oc1cc([N+](=O)[O-])c(C(N)=O)s1 + O | nitration of the aromatic ring with nitric acid | -26.2 | -24.2 | 17.7 |
| CC(=O)Oc1ccc(C(N)=O)s1 + O[N+](=O)[O-] → CC(=O)Oc1sc(C(N)=O)cc1[N+](=O)[O-] + O | nitration of the aromatic ring with nitric acid | -27.5 | -25.8 | 18.9 |
| CC(=O)Oc1ccc(C2CO2)s1 + C → CC + O=COc1ccc(C2CO2)s1 | exchange of groups with methane | 10.6 | 10.6 | -7.7 |
| CC(=O)Oc1ccc(C2CO2)s1 + O[N+](=O)[O-] → CC(=O)Oc1cc([N+](=O)[O-])c(C2CO2)s1 + O | nitration of the aromatic ring with nitric acid | -29.7 | -28.0 | 20.5 |
| CC(=O)Oc1ccc(C2CO2)s1 + O[N+](=O)[O-] → CC(=O)Oc1sc(C2CO2)cc1[N+](=O)[O-] + O | nitration of the aromatic ring with nitric acid | -27.7 | -25.7 | 18.8 |
| CC(=O)Oc1ccc(C2CO2)s1 + ClCl → CC(=O)Oc1ccc(C2(Cl)CO2)s1 + Cl | chlorination of a saturated carbon | -30.1 | -29.0 | 21.2 |
| CC(=O)Oc1ccc(C2CO2)s1 + ClCl → CC(=O)Oc1cc(Cl)c(C2CO2)s1 + Cl | chlorination of the aromatic ring | -28.5 | -27.8 | 20.4 |
| CC(=O)Oc1ccc(C2CO2)s1 + O → CC(=O)Oc1ccc(C(O)CO)s1 | opening of the epoxide with water | -22.5 | -11.3 | 8.3 |
| CC(=O)Oc1ccc(C2CO2)s1 + O → CC(=O)O + Oc1ccc(C2CO2)s1 | hydrolysis of the C(=O)-O bond | -1.3 | -2.8 | 2.0 |
| CC(=O)Oc1ccc(C2CO2)s1 + ClCl → CC(=O)Oc1sc(C2CO2)cc1Cl + Cl | chlorination of the aromatic ring | -27.4 | -26.8 | 19.7 |
| CC(=O)Oc1ccc(C=O)s1 + CN → CN=Cc1ccc(OC(C)=O)s1 + O | imine formation with methylamine | -5.2 | -3.9 | 2.8 |
| CC(=O)Oc1ccc(C=O)s1 + ClCl → CC(=O)Oc1cc(Cl)c(C=O)s1 + Cl | chlorination of the aromatic ring | -26.9 | -26.3 | 19.3 |
| CC(=O)Oc1ccc(C=O)s1 + NO → CC(=O)Oc1ccc(C=NO)s1 + O | oxime formation | -12.2 | -10.5 | 7.7 |
| CC(=O)Oc1ccc(C=O)s1 + CO → COC(O)c1ccc(OC(C)=O)s1 | addition of methanol to the carbonyl group | -6.3 | 6.2 | -4.5 |
| CC(=O)Oc1ccc(C=O)s1 + O → CC(=O)Oc1ccc(C(O)O)s1 | hydration of the carbonyl group | -2.6 | 8.6 | -6.3 |
| CC(=O)Oc1ccc(C=O)s1 + O[N+](=O)[O-] → CC(=O)Oc1cc([N+](=O)[O-])c(C=O)s1 + O | nitration of the aromatic ring with nitric acid | -24.4 | -22.9 | 16.8 |
| CC(=O)Oc1ccc(C=O)s1 + OO → CC(=O)Oc1ccc(C(=O)O)s1 + O | oxidation of the C(=O)-H group with hydrogen peroxide | -86.0 | -84.6 | 62.0 |
| CC(=O)Oc1ccc(C=O)s1 + ClCl → O=Cc1ccc(OC(=O)CCl)s1 + Cl | chlorination of a saturated carbon | -22.0 | -21.1 | 15.5 |
| CC(=O)Oc1ccc(CF)s1 + O[N+](=O)[O-] → CC(=O)Oc1cc([N+](=O)[O-])c(CF)s1 + O | nitration of the aromatic ring with nitric acid | -28.6 | -26.7 | 19.6 |
| CC(=O)Oc1ccc(CF)s1 + ClCl → CC(=O)Oc1ccc(C(F)Cl)s1 + Cl | chlorination of a saturated carbon | -29.5 | -28.6 | 21.0 |
| CC(=O)Oc1ccc(CF)s1 + O → CC(=O)O + Oc1ccc(CF)s1 | hydrolysis of the C(=O)-O bond | -1.5 | -3.7 | 2.7 |
| CC(=O)Oc1ccc(CF)s1 + ClCl → O=C(CCl)Oc1ccc(CF)s1 + Cl | chlorination of a saturated carbon | -22.3 | -21.4 | 15.7 |
| CC(=O)Oc1ccc(CF)s1 + ClCl → CC(=O)Oc1cc(Cl)c(CF)s1 + Cl | chlorination of the aromatic ring | -27.7 | -27.1 | 19.9 |
| CC(=O)Oc1ccc(CF)s1 + ClCl → CC(=O)Oc1sc(CF)cc1Cl + Cl | chlorination of the aromatic ring | -27.9 | -27.4 | 20.1 |
| CC(=O)Oc1ccc(CF)s1 + O[N+](=O)[O-] → CC(=O)Oc1sc(CF)cc1[N+](=O)[O-] + O | nitration of the aromatic ring with nitric acid | -27.5 | -25.7 | 18.9 |
| CC(=O)Oc1ccc(CF)s1 + C → CC(=O)Oc1ccc(C)s1 + CF | exchange of groups with methane | 3.9 | 2.5 | -1.8 |
| CC(=O)Oc1ccc(N(C)C)s1 + ClCl → CN(C)c1ccc(OC(=O)CCl)s1 + Cl | chlorination of a saturated carbon | -22.6 | -21.6 | 15.8 |
| CC(=O)Oc1ccc(N(C)C)s1 + O[N+](=O)[O-] → CC(=O)Oc1cc([N+](=O)[O-])c(N(C)C)s1 + O | nitration of the aromatic ring with nitric acid | -27.2 | -25.3 | 18.6 |
| CC(=O)Oc1ccc(N(C)C)s1 + ClCl → CC(=O)Oc1cc(Cl)c(N(C)C)s1 + Cl | chlorination of the aromatic ring | -27.2 | -26.7 | 19.6 |
| CC(=O)Oc1ccc(N(C)C)s1 + O → CC(=O)O + CN(C)c1ccc(O)s1 | hydrolysis of the C(=O)-O bond | -0.9 | -2.5 | 1.8 |
| CC(=O)Oc1ccc(N(C)C)s1 + C → CC + CN(C)c1ccc(OC=O)s1 | exchange of groups with methane | 10.1 | 10.0 | -7.3 |
| CC(=O)Oc1ccc(N(C)C)s1 + O[N+](=O)[O-] → CC(=O)Oc1sc(N(C)C)cc1[N+](=O)[O-] + O | nitration of the aromatic ring with nitric acid | -29.7 | -27.8 | 20.4 |
| CC(=O)Oc1ccc(N(C)C)s1 + ClCl → CC(=O)Oc1sc(N(C)C)cc1Cl + Cl | chlorination of the aromatic ring | -28.5 | -28.0 | 20.6 |
| CC(=O)Oc1ccc(N(C)C)s1 + ClCl → CC(=O)Oc1ccc(N(C)CCl)s1 + Cl | chlorination of a saturated carbon | -32.6 | -31.6 | 23.2 |